## Electron affinities of radicals (computed, gas phase, 298.15 K, from a machine-learned potential, ±0.5 kcal/mol)

radical: anion, electron affinity (kcal/mol)
C=C(C)CC=C[CH]C(C)=O: C=C(C)CC=C[CH-]C(C)=O, 43.1
[CH2]C(=O)CC=CCC(=C)C: C=C(C)CC=CCC([CH2-])=O, 46.3
[CH2]S(=O)(=O)C=CCC(=C)C: C=C(C)CC=CS([CH2-])(=O)=O, 54.1
C=CC=C[CH]C(N)=O: C=CC=C[CH-]C(N)=O, 40.7
C=CC=CCC([NH])=O: C=CC=CCC([NH-])=O, 69.8
C=CC=CC[N]C(C)=O: C=CC=CC[N-]C(C)=O, 65.9
[CH2]C(=O)NCC=CC=C: C=CC=CCNC([CH2-])=O, 38.7